Geometry and vibrations, computed (isolated molecules, Å, at the energy minimum):

CC(C)(C)[C@H]1C[C@H]2CCCC[C@H]21, C12H22:

Vibrational wavenumbers, cm⁻¹: 54, 107, 139, 164, 234, 243, 266, 280, 286, 312, 331, 336, 378, 380, 430, 468, 488, 546, 617, 642, 709, 789, 811, 833, 873, 907, 939, 945, 947, 952, 956, 959, 986, 1022, 1031, 1042, 1060, 1075, 1083, 1113, 1132, 1152, 1177, 1198, 1220, 1243, 1255, 1260, 1270, 1279, 1308, 1315, 1321, 1346, 1366, 1375, 1384, 1389, 1397, 1400, 1403, 1415, 1433, 1484, 1486, 1489, 1490, 1495, 1498, 1502, 1509, 1511, 1520, 1528, 3004, 3014, 3015, 3019, 3021, 3022, 3032, 3039, 3040, 3053, 3055, 3060, 3075, 3077, 3092, 3094, 3095, 3099, 3100, 3101, 3112, 3130
Zero-point energy: 199.6 kcal/mol
Entropy at 298.15 K (vibrations below 60 cm^-1 counted as 60): 444.2 J/(mol K)
Rotational constants (GHz): 1.786, 0.604, 0.543

34
C12H22
C -1.84 1.14 -2.34
C -0.68 1.30 -1.36
C -0.63 2.74 -0.85
C 0.62 0.99 -2.12
C -0.97 0.38 -0.17
C -1.00 -1.17 -0.28
C -0.75 -1.20 1.24
C 0.02 -2.32 1.92
C 1.52 -2.27 1.64
C 2.06 -0.87 1.88
C 1.42 0.09 0.88
C -0.08 0.20 1.10
H -1.89 0.12 -2.73
H -1.73 1.82 -3.18
H -2.79 1.36 -1.85
H -0.48 3.43 -1.68
H 0.19 2.87 -0.14
H -1.56 3.00 -0.35
H 0.64 1.57 -3.04
H 1.50 1.26 -1.54
H 0.68 -0.07 -2.39
H -1.95 0.68 0.20
H -0.14 -1.55 -0.84
H -1.91 -1.64 -0.66
H -1.71 -1.07 1.74
H -0.12 -2.23 3.00
H -0.40 -3.28 1.62
H 1.73 -2.56 0.60
H 2.03 -3.00 2.27
H 1.84 -0.56 2.90
H 3.15 -0.85 1.76
H 1.63 -0.29 -0.11
H 1.88 1.08 0.94
H -0.28 0.90 1.92

CC(C)(C)[C@H]1C[C@@H]2CCCC[C@H]21, C12H22:

Vibrational wavenumbers, cm⁻¹: 90, 109, 137, 221, 230, 248, 264, 286, 301, 307, 316, 333, 378, 391, 424, 452, 465, 511, 575, 692, 725, 771, 827, 837, 860, 887, 925, 941, 947, 950, 958, 961, 979, 1010, 1038, 1055, 1058, 1075, 1081, 1127, 1148, 1158, 1189, 1193, 1223, 1242, 1254, 1261, 1273, 1279, 1297, 1303, 1321, 1336, 1354, 1371, 1377, 1379, 1398, 1402, 1413, 1424, 1429, 1485, 1489, 1490, 1491, 1493, 1494, 1498, 1506, 1511, 1516, 1525, 2980, 3016, 3018, 3020, 3022, 3025, 3028, 3031, 3036, 3043, 3054, 3069, 3070, 3074, 3081, 3095, 3097, 3101, 3103, 3109, 3113, 3120
Zero-point energy: 199.5 kcal/mol
Entropy at 298.15 K (vibrations below 60 cm^-1 counted as 60): 439.3 J/(mol K)
Rotational constants (GHz): 1.746, 0.625, 0.544

34
C12H22
C 1.13 0.54 -1.88
C 0.54 -0.85 -1.67
C -0.75 -0.96 -2.48
C 1.54 -1.88 -2.20
C 0.23 -1.20 -0.21
C 1.36 -0.94 0.84
C 0.61 0.34 1.27
C 0.36 0.90 2.65
C -0.75 1.95 2.47
C -2.01 1.43 1.74
C -1.72 0.77 0.38
C -0.66 -0.27 0.67
H 0.44 1.33 -1.57
H 1.35 0.69 -2.94
H 2.06 0.67 -1.33
H -1.49 -0.23 -2.16
H -0.56 -0.80 -3.54
H -1.20 -1.95 -2.36
H 2.48 -1.83 -1.66
H 1.75 -1.70 -3.26
H 1.14 -2.89 -2.10
H -0.13 -2.23 -0.22
H 2.38 -0.82 0.47
H 1.36 -1.71 1.62
H 0.94 1.15 0.62
H 1.24 1.36 3.10
H 0.02 0.10 3.32
H -0.34 2.79 1.90
H -1.05 2.36 3.44
H -2.71 2.26 1.62
H -2.50 0.70 2.38
H -2.64 0.35 -0.02
H -1.36 1.51 -0.32
H -1.07 -0.94 1.44